# Computed reaction enthalpies from bond strengths (gas phase, 298.15 K, bond dissociation enthalpies in kcal/mol, from a machine-learned potential, ±0.5 kcal/mol)

O=Cc1cnsc1 + N (ammonia) → Nc1cnsc1 + C=O (formaldehyde): ΔH 15.7 kcal/mol
  broken: C-C in O=Cc1cnsc1 101.2, N-H in N (ammonia) 107.2
  formed: C-N in Nc1cnsc1 104.6, C-H in C=O (formaldehyde) 88.1